# Interaction energies of COC1C=C1 and ethylene (C=C), C···C (calculated, isolated molecules, molecules kept rigid in the shapes that they have in contact, zero with the same shapes far apart, ±0.004 eV)

| distance (Å) | energy (eV) |
| --- | --- |
| 3.12 | -0.063 |
| 3.32 | -0.104 |
| 3.52 | -0.114 |
| 3.72 | -0.109 |
| 3.92 | -0.096 |
| 4.22 | -0.075 |
| 4.52 | -0.056 |
| 5.02 | -0.033 |
| 5.52 | -0.019 |
| 6.52 | -0.007 |
| 7.52 | -0.003 |
| 9.52 | -0.001 |